**Computed enthalpies of isomers of C14H19FOSi (gas phase, 298.15 K, ±0.3 kcal/mol)**

isomer	relative enthalpy (kcal/mol)
C[Si](C)(C)[C@H]1CC[C@@H](c2ccc(F)cc2)C1=O	0.0
C[Si](C)(C)[C@H]1CC[C@H](c2ccc(F)cc2)C1=O	0.5